Computed conformers (gas phase, atoms numbered as in the SMILES, hydrogens last, ±0.4 kJ/mol)

**N=C(CCN)OC[N+](=O)[O-]**

conformer: shape | relative energy (kJ/mol)
1: N1-C2-C3-C4 22°; C2-C3-C4-N5 -62°; C3-C4-N5-H16 180°; N1-C2-O6-C7 8°; C2-O6-C7-N8 78°; hydrogen bond N1-H···N5 2.18 Å | 0.0
2: N1-C2-C3-C4 102°; C2-C3-C4-N5 -64°; C3-C4-N5-H16 -174°; N1-C2-O6-C7 5°; C2-O6-C7-N8 78° | 4.8
3: N1-C2-C3-C4 102°; C2-C3-C4-N5 179°; C3-C4-N5-H16 -71°; N1-C2-O6-C7 -7°; C2-O6-C7-N8 -77° | 6.1
4: N1-C2-C3-C4 114°; C2-C3-C4-N5 -180°; C3-C4-N5-H16 -70°; N1-C2-O6-C7 5°; C2-O6-C7-N8 77° | 8.5
5: N1-C2-C3-C4 112°; C2-C3-C4-N5 179°; C3-C4-N5-H16 -61°; N1-C2-O6-C7 5°; C2-O6-C7-N8 77° | 9.0

**C[C@@H]1CCCCc2c(ccnc2N(C)CS(=O)(=O)C2CC2)C1**

1: N11-C12-N13-C14 101°; C12-N13-C15-S16 -148°; N13-C15-S16-O17 171°; C15-S16-C19-C20 74° | 0.0
2: N11-C12-N13-C14 95°; C12-N13-C15-S16 -89°; N13-C15-S16-O17 50°; C15-S16-C19-C20 -152° | 3.3
3: N11-C12-N13-C14 23°; C12-N13-C15-S16 81°; N13-C15-S16-O17 68°; C15-S16-C19-C20 -144° | 5.4
4: N11-C12-N13-C14 22°; C12-N13-C15-S16 -144°; N13-C15-S16-O17 68°; C15-S16-C19-C20 -82° | 11.8
5: N11-C12-N13-C14 123°; C12-N13-C15-S16 -116°; N13-C15-S16-O17 -42°; C15-S16-C19-C20 -85° | 19.0

**C=CC/C=C\C(=O)C[C@@H]1CO1**

1: C1-C2-C3-C4 -113°; C2-C3-C4-C5 -92°; C4-C5-C6-O7 20°; C5-C6-C8-C9 -72°; C6-C8-C9-C10 149° | 0.0
2: C1-C2-C3-C4 112°; C2-C3-C4-C5 88°; C4-C5-C6-O7 -13°; C5-C6-C8-C9 180°; C6-C8-C9-C10 -94° | 0.2
3: C1-C2-C3-C4 -13°; C2-C3-C4-C5 124°; C4-C5-C6-O7 14°; C5-C6-C8-C9 179°; C6-C8-C9-C10 -95° | 2.7
4: C1-C2-C3-C4 14°; C2-C3-C4-C5 -124°; C4-C5-C6-O7 -15°; C5-C6-C8-C9 -178°; C6-C8-C9-C10 -97° | 2.8
5: C1-C2-C3-C4 -114°; C2-C3-C4-C5 98°; C4-C5-C6-O7 -8°; C5-C6-C8-C9 178°; C6-C8-C9-C10 -94° | 2.9

**CC(=O)O[C@@H]1CCC[C@@H]1C=O**

1: C1-C2-O4-C5 -176°; C2-O4-C5-C6 -162°; C8-C9-C10-O11 -18° | 0.0
2: C1-C2-O4-C5 179°; C2-O4-C5-C6 -84°; C8-C9-C10-O11 9° | 1.9
3: C1-C2-O4-C5 180°; C2-O4-C5-C6 -80°; C8-C9-C10-O11 -6° | 5.6
4: C1-C2-O4-C5 -175°; C2-O4-C5-C6 -164°; C8-C9-C10-O11 134° | 6.6
5: C1-C2-O4-C5 179°; C2-O4-C5-C6 -157°; C8-C9-C10-O11 115° | 6.8

**Cc1cc2cccc(O)c2[nH]1**

1: C7-C8-O9-H19 0° | 0.0
2: C7-C8-O9-H19 -178° | 15.5

**C=C(n1c(/C=N/O)cc2nc(OCNO)ccc21)[N+](=O)[O-]**

1: C1-C2-N3-C4 122°; N3-C4-C5-N6 2°; C5-N6-O7-H25 -178°; N10-C11-O12-C13 -1°; C11-O12-C13-N14 71° | 0.0
2: C1-C2-N3-C4 123°; N3-C4-C5-N6 2°; C5-N6-O7-H25 -177°; N10-C11-O12-C13 2°; C11-O12-C13-N14 -179° | 7.3
3: C1-C2-N3-C4 122°; N3-C4-C5-N6 2°; C5-N6-O7-H25 -177°; N10-C11-O12-C13 -5°; C11-O12-C13-N14 -174° | 10.0
4: C1-C2-N3-C4 123°; N3-C4-C5-N6 2°; C5-N6-O7-H25 -177°; N10-C11-O12-C13 4°; C11-O12-C13-N14 -180° | 12.4
5: C1-C2-N3-C4 120°; N3-C4-C5-N6 178°; C5-N6-O7-H25 180°; N10-C11-O12-C13 -1°; C11-O12-C13-N14 71° | 14.8